# Calculated reaction thermochemistry (gas phase, 298.15 K, ±0.03 eV)

{"reaction": "OC1CCC=C1S + ClCl ⇌ OC1(Cl)CCC=C1S + Cl", "type": "chlorination of a saturated carbon", "reaction_enthalpy_ev": -1.466, "delta_g_ev": -1.439}
{"reaction": "OCC1=CCCC1 + O ⇌ OCC1(O)CCCC1", "type": "addition of water to the C=C bond", "reaction_enthalpy_ev": -0.500, "delta_g_ev": -0.005}
{"reaction": "OCC1=CCCC1CF + BrBr ⇌ OCC1(Br)C(Br)CCC1CF", "type": "addition of bromine to the C=C bond", "reaction_enthalpy_ev": -1.178, "delta_g_ev": -0.691}
{"reaction": "OCC1=CCCC1F + ClCl ⇌ OC(Cl)C1=CCCC1F + Cl", "type": "chlorination of a saturated carbon", "reaction_enthalpy_ev": -1.483, "delta_g_ev": -1.441}